# Torsional profiles of ClC(Cl)c1cccs1 (computed, gas phase, the rest relaxed at each angle, atoms numbered as in the SMILES, hydrogens last, from a machine-learned potential, ±0.1 kcal/mol)

Cl1-C2-C4-C5 angle (degrees): energy (kcal/mol)
- -165: 0.8
- -150: 0.4
- -135: 0.1
- -120: 0.0
- -105: 0.1
- -90: 0.3
- -75: 0.7
- -60: 0.7
- -45: 0.6
- -30: 0.5
- -15: 0.6
- 0: 0.6
- 15: 0.6
- 30: 0.5
- 45: 0.6
- 60: 0.7
- 75: 0.7
- 90: 0.3
- 105: 0.1
- 120: 0.0
- 135: 0.1
- 150: 0.4
- 165: 0.8
- 180: 1.1